**Enthalpies of homolysis of C=CCC(=O)C=CCN(C)C (computed, isolated molecules, 298.15 K, ±0.02 eV)**

| bond | radicals formed | enthalpy of homolysis (eV) |
| --- | --- | --- |
| C-C | [CH]=C + [CH2]C(=O)C=CCN(C)C | 4.089 |
| C-C | [CH2]C=C + CN(C)CC=C[C]=O | 2.965 |
| C-C | C=CC[C]=O + [CH]=CCN(C)C | 4.189 |
| C-C | [CH]=CC(=O)CC=C + [CH2]N(C)C | 4.039 |
| C-N | [CH2]C=CC(=O)CC=C + C[N]C | 2.700 |
| C-N | C=CCC(=O)C=CC[N]C + [CH3] | 3.443 |
| C-H | [CH]=CCC(=O)C=CCN(C)C + [H] | 4.817 |
| C-H | C=[C]CC(=O)C=CCN(C)C + [H] | 4.713 |
| C-H | C=C[CH]C(=O)C=CCN(C)C + [H] | 3.489 |
| C-H | C=CCC(=O)[C]=CCN(C)C + [H] | 4.731 |
| C-H | C=CCC(=O)C=[C]CN(C)C + [H] | 4.691 |
| C-H | C=CCC(=O)C=C[CH]N(C)C + [H] | 3.167 |
| C-H | [CH2]N(C)CC=CC(=O)CC=C + [H] | 4.044 |